# Conformers, calculated (isolated molecules, atoms numbered as in the SMILES, hydrogens last, ±0.4 kJ/mol)

## CC(C)(C)/N=C\C=C/CF

conformer	shape	relative energy (kJ/mol)
1	C1-C2-N5-C6 -66°; N5-C6-C7-C8 -173°; C7-C8-C9-F10 -142°	0.0
2	C1-C2-N5-C6 62°; N5-C6-C7-C8 -177°; C7-C8-C9-F10 -138°	0.0
3	C1-C2-N5-C6 179°; N5-C6-C7-C8 -179°; C7-C8-C9-F10 2°	5.6

## N#CCN(Cc1ccccc1)C(=O)O

conformer	shape	relative energy (kJ/mol)
1	C2-C3-N4-C5 58°; C3-N4-C5-C6 62°; N4-C5-C6-C7 -109°; C3-N4-C12-O13 5°; N4-C12-O14-H24 -178°	0.0
2	C2-C3-N4-C5 -59°; C3-N4-C5-C6 -58°; N4-C5-C6-C7 -64°; C3-N4-C12-O13 3°; N4-C12-O14-H24 -179°	0.2
3	C2-C3-N4-C5 -67°; C3-N4-C5-C6 -67°; N4-C5-C6-C7 -66°; C3-N4-C12-O13 173°; N4-C12-O14-H24 -180°	1.0
4	C2-C3-N4-C5 -65°; C3-N4-C5-C6 -60°; N4-C5-C6-C7 116°; C3-N4-C12-O13 -177°; N4-C12-O14-H24 179°	1.1
5	C2-C3-N4-C5 -88°; C3-N4-C5-C6 63°; N4-C5-C6-C7 -109°; C3-N4-C12-O13 -170°; N4-C12-O14-H24 180°	4.9

## O=[N+]([O-])c1ccc(Cc2ccccc2)nc1

conformer	shape	relative energy (kJ/mol)
1	O1-N2-C4-C5 -1°; C6-C7-C8-C9 79°; C7-C8-C9-C10 -108°	0.0
2	O1-N2-C4-C5 179°; C6-C7-C8-C9 -63°; C7-C8-C9-C10 120°	0.5
3	O1-N2-C4-C5 -179°; C6-C7-C8-C9 -56°; C7-C8-C9-C10 -63°	0.5

## CN(C)[C@H]1C[C@H](F)CCC1=O

conformer	shape	relative energy (kJ/mol)
1	C1-N2-C4-C5 58°	0.0
2	C1-N2-C4-C5 -66°	1.5
3	C1-N2-C4-C5 73°	6.5
4	C1-N2-C4-C5 57°	14.3
5	C1-N2-C4-C5 -68°	17.1

## CN(C)[C@H]1C[C@@H](F)CCC1=O

conformer	shape	relative energy (kJ/mol)
1	C1-N2-C4-C5 167°	0.0
2	C1-N2-C4-C5 175°	1.4
3	C1-N2-C4-C5 -54°	4.4
4	C1-N2-C4-C5 -67°	10.9
5	C1-N2-C4-C5 -73°	12.2

## OCc1cccc(NCC(F)(F)F)c1

conformer	shape	relative energy (kJ/mol)
1	H15-O1-C2-C3 56°; O1-C2-C3-C4 -144°; C6-C7-N8-C9 164°; C7-N8-C9-C10 -78°; N8-C9-C10-F11 -59°	0.0
2	H15-O1-C2-C3 -56°; O1-C2-C3-C4 136°; C6-C7-N8-C9 163°; C7-N8-C9-C10 -79°; N8-C9-C10-F11 62°	0.6
3	H15-O1-C2-C3 -56°; O1-C2-C3-C4 141°; C6-C7-N8-C9 27°; C7-N8-C9-C10 -106°; N8-C9-C10-F11 59°	1.0
4	H15-O1-C2-C3 -55°; O1-C2-C3-C4 117°; C6-C7-N8-C9 -167°; C7-N8-C9-C10 179°; N8-C9-C10-F11 -56°	2.0
5	H15-O1-C2-C3 172°; O1-C2-C3-C4 157°; C6-C7-N8-C9 -166°; C7-N8-C9-C10 -179°; N8-C9-C10-F11 64°	4.9